# Electron affinities of radicals, computed (isolated molecules, 298.15 K, machine-learned potential, ±2 kJ/mol)

radical: anion; electron affinity (kJ/mol)
FC(F)(F)c1cscc1[S]: FC(F)(F)c1cscc1[S-]; 252.7